**Conformers, computed (isolated molecules, atoms numbered as in the SMILES, hydrogens last, ±0.1 kcal/mol)**

CO[C@]1(C(=O)N(C)C)O[C@](Cl)(S(N)(=O)=O)C[C@H]1Cc1nnn[nH]1:

conformer	shape	relative energy (kcal/mol)
1	C1-O2-C3-C4 58°; O2-C3-C4-O5 -135°; C3-C4-N6-C7 9°; O9-C10-S12-N13 62°; C10-S12-N13-H33 65°; hydrogen bond N23-H···O5 1.86 Å	0.00
2	C1-O2-C3-C4 62°; O2-C3-C4-O5 -145°; C3-C4-N6-C7 15°; O9-C10-S12-N13 179°; C10-S12-N13-H33 129°; hydrogen bond N23-H···O5 2.27 Å	0.57
3	C1-O2-C3-C4 63°; O2-C3-C4-O5 -140°; C3-C4-N6-C7 7°; O9-C10-S12-N13 174°; C10-S12-N13-H33 -93°; hydrogen bond N23-H···O5 1.85 Å	1.56
4	C1-O2-C3-C4 60°; O2-C3-C4-O5 -138°; C3-C4-N6-C7 6°; O9-C10-S12-N13 63°; C10-S12-N13-H33 98°; hydrogen bond N23-H···O5 1.85 Å	1.57
5	C1-O2-C3-C4 68°; O2-C3-C4-O5 -165°; C3-C4-N6-C7 5°; O9-C10-S12-N13 58°; C10-S12-N13-H33 67°	3.35

CO[C@]1(C(=O)N(C)C)O[C@](Cl)(S(N)(=O)=O)C[C@@H]1Cc1nnn[nH]1:

conformer	shape	relative energy (kcal/mol)
1	C1-O2-C3-C4 63°; O2-C3-C4-O5 24°; C3-C4-N6-C7 177°; O9-C10-S12-N13 179°; C10-S12-N13-H33 -103°; hydrogen bond N23-H···O5 1.87 Å	0.00
2	C1-O2-C3-C4 63°; O2-C3-C4-O5 37°; C3-C4-N6-C7 177°; O9-C10-S12-N13 60°; C10-S12-N13-H33 -67°; hydrogen bond N23-H···O5 2.09 Å	1.06
3	C1-O2-C3-C4 -37°; O2-C3-C4-O5 116°; C3-C4-N6-C7 1°; O9-C10-S12-N13 -61°; C10-S12-N13-H33 103°; hydrogen bond N23-H···O5 1.78 Å	2.07
4	C1-O2-C3-C4 161°; O2-C3-C4-O5 124°; C3-C4-N6-C7 -7°; O9-C10-S12-N13 178°; C10-S12-N13-H33 -101°; hydrogen bond N23-H···O2 2.17 Å	3.29
5	C1-O2-C3-C4 64°; O2-C3-C4-O5 71°; C3-C4-N6-C7 -172°; O9-C10-S12-N13 62°; C10-S12-N13-H33 -125°	3.43